Vibrations (calculated, isolated molecules, harmonic):

CC[C@@]1(C)CCO[C@@H]2CSCS[C@@H](OC)C[C@H]21, C13H24O2S2:

Harmonic vibrations (cm^-1): 40, 47, 67, 90, 110, 131, 134, 164, 180, 190, 208, 216, 254, 259, 270, 293, 305, 318, 348, 354, 368, 388, 414, 445, 449, 476, 543, 550, 621, 634, 663, 683, 725, 740, 771, 781, 813, 856, 876, 898, 906, 948, 978, 1003, 1008, 1023, 1035, 1045, 1058, 1071, 1085, 1100, 1124, 1151, 1157, 1159, 1185, 1190, 1197, 1213, 1219, 1229, 1235, 1243, 1275, 1288, 1292, 1307, 1316, 1327, 1340, 1356, 1370, 1378, 1391, 1395, 1400, 1413, 1418, 1420, 1452, 1456, 1473, 1479, 1485, 1491, 1495, 1503, 1513, 1514, 1517, 1521, 1521, 2957, 2986, 3004, 3007, 3028, 3031, 3035, 3039, 3044, 3050, 3055, 3069, 3077, 3078, 3082, 3101, 3104, 3105, 3113, 3113, 3115, 3122, 3128, 3149
Zero-point energy: 9.791 eV
Entropy at 298.15 K (vibrations below 60 cm^-1 counted as 60): 570.5 J/(mol K)
Rotational constants (GHz): 0.551, 0.295, 0.219

CC[C@@]1(C)CCO[C@@H]2CSCS[C@H](OC)C[C@@H]21, C13H24O2S2:

Harmonic vibrations (cm^-1): 50, 71, 83, 111, 118, 125, 168, 174, 197, 201, 218, 238, 242, 253, 274, 292, 298, 334, 340, 359, 380, 406, 439, 452, 457, 473, 512, 548, 620, 631, 659, 681, 743, 757, 782, 792, 810, 841, 866, 902, 912, 934, 978, 980, 999, 1018, 1029, 1049, 1059, 1084, 1088, 1114, 1130, 1146, 1153, 1160, 1173, 1184, 1206, 1211, 1222, 1225, 1233, 1243, 1272, 1278, 1304, 1313, 1322, 1326, 1344, 1354, 1366, 1369, 1386, 1396, 1404, 1411, 1416, 1420, 1441, 1466, 1473, 1488, 1496, 1496, 1502, 1510, 1513, 1514, 1518, 1520, 1521, 2988, 2989, 3010, 3010, 3022, 3026, 3034, 3035, 3040, 3058, 3065, 3070, 3078, 3079, 3082, 3091, 3106, 3110, 3113, 3114, 3125, 3128, 3133, 3150
Zero-point energy: 9.809 eV
Entropy at 298.15 K (vibrations below 60 cm^-1 counted as 60): 560.4 J/(mol K)
Rotational constants (GHz): 0.493, 0.335, 0.234